**Isomers, calculated (gas phase, 298.15 K)**

C13H17NS (±0.2 kcal/mol)

isomer: relative enthalpy (kcal/mol)
- C=C[C@H](N/C=C/Cc1ccccc1)SC: 0.0
- C=C[C@H](N/C=C\Cc1ccccc1)SC: 0.0

C6H8F3NOS (±0.5 kcal/mol)

- CSN1C[C@H](C(F)(F)F)CC1=O: 1.6
- O=C[C@H]1CCN[C@@H]1SC(F)(F)F: 25.0
- CS[C@H]1CC(=O)N(C(F)(F)F)C1: 0.0

C12H23P (±0.2 kcal/mol)

- CP(C)[C@H]1CC[C@@H]2CCCC[C@@H]2C1: 9.6
- CP(C)[C@H]1CC[C@@H]2CCCC[C@H]2C1: 0.0
- CP(C)[C@H]1CC[C@H]2CCCC[C@@H]2C1: 1.3
- CP(C)[C@H]1CC[C@H]2CCCC[C@H]2C1: 8.7

C12H10FNO2 (±0.3 kcal/mol)

- N#CC[C@H]1COC(=O)[C@@H]1c1ccc(F)cc1: 0.0
- N#CC[C@H]1COC(=O)[C@H]1c1ccc(F)cc1: 1.0

C9H15N (±0.5 kcal/mol)

- CC[C@H]1CCC[C@@H](C#N)C1: 0.0
- C#C[C@H]1CC[C@@H](N(C)C)C1: 55.5

C6H12NP (±0.4 kcal/mol)

- C=C[C@H]1C[N@]1P(C)C: 31.6
- CP(C)C=C=CCN: 35.6
- C=C[C@H]1N[C@@H]1P(C)C: 35.3
- CC(C)(C)C[P@H]C#N: 2.9
- CP(C)CCCC#N: 0.0
- CP(C)C1=C[C@H](N)C1: 31.1

C4H6O4S (±0.19 kcal/mol)

- CS(=O)(=O)[C@H]1O[C@@H]1C=O: 0.0
- CS(=O)(=O)[C@H]1O[C@H]1C=O: 0.4

C6H9F2NO (±0.2 kcal/mol)

- N[C@H]1CC[C@@H](C(F)F)C1=O: 0.3
- N[C@H]1CC[C@H](C(F)F)C1=O: 0.0